## Calculated geometry and vibrations (gas phase, Å, at the energy minimum)

### C=C(CO)CO/C=C\C(F)F, C7H10F2O2

Vibrational wavenumbers, cm⁻¹: 21, 33, 36, 77, 104, 142, 208, 264, 279, 328, 358, 402, 442, 484, 552, 574, 600, 723, 752, 762, 847, 944, 949, 956, 963, 994, 1052, 1068, 1075, 1122, 1146, 1181, 1200, 1250, 1295, 1326, 1364, 1373, 1384, 1415, 1419, 1458, 1472, 1505, 1512, 1708, 1728, 3010, 3037, 3092, 3117, 3134, 3152, 3162, 3226, 3246, 3835
Zero-point energy: 104.2 kcal/mol
Entropy at 298.15 K (vibrations below 60 cm^-1 counted as 60): 457.8 J/(mol K)
Rotational constants (GHz): 2.952, 0.393, 0.374

21
C=C(CO)CO/C=C\C(F)F
F -2.1413 2.9010 -2.9013
H 0.7986 -1.5770 2.8938
H -1.0244 -0.2253 1.7180
H -0.4486 1.7569 0.9205
C 0.7268 -1.0534 0.8155
H 1.3638 0.0478 -0.8730
C -0.7883 2.4102 -1.0623
C 1.0943 -1.9909 1.9295
F -0.0865 2.2826 -3.2892
O 0.4012 -3.2301 1.8310
C -1.1518 2.0748 -2.4583
H 0.6756 -3.6518 1.0139
H -1.3365 -1.5663 0.6247
C -0.7263 -0.6769 0.7650
H 2.1757 -2.1411 1.9435
H -0.5545 3.4394 -0.8386
O -1.0504 0.1982 -0.3031
C -0.7353 1.4977 -0.0925
H -1.4816 1.0476 -2.5876
H 2.6616 -0.9255 0.0154
C 1.6279 -0.6181 -0.0648

### CSc1cn[nH]c1[C@H](F)O[C@]1(CCO)CO[C@H](Cl)C1, C11H16ClFN2O3S

Vibrational wavenumbers, cm⁻¹: 18, 38, 45, 65, 83, 97, 125, 131, 140, 151, 172, 186, 194, 202, 257, 272, 296, 326, 340, 378, 413, 430, 460, 467, 512, 518, 580, 582, 598, 647, 670, 699, 703, 722, 730, 787, 855, 886, 888, 910, 948, 953, 965, 979, 992, 996, 1003, 1016, 1039, 1090, 1104, 1118, 1121, 1126, 1157, 1168, 1188, 1205, 1237, 1249, 1281, 1305, 1316, 1317, 1332, 1344, 1349, 1354, 1359, 1381, 1400, 1411, 1415, 1437, 1460, 1466, 1476, 1487, 1493, 1513, 1516, 1518, 1606, 3008, 3042, 3052, 3059, 3062, 3071, 3098, 3102, 3128, 3151, 3152, 3155, 3160, 3257, 3672, 3793
Zero-point energy: 174.0 kcal/mol
Entropy at 298.15 K (vibrations below 60 cm^-1 counted as 60): 591.8 J/(mol K)
Rotational constants (GHz): 0.459, 0.231, 0.166

35
CSc1cn[nH]c1[C@H](F)O[C@]1(CCO)CO[C@H](Cl)C1
O -0.9466 -1.1489 2.6419
C -0.1488 -0.0744 2.1425
H -3.8975 1.5624 1.5681
H -2.3600 0.0832 3.3579
C 2.1023 -0.0095 -2.4991
O 0.3234 0.7684 0.0020
C -0.7652 0.2420 0.7814
H -0.5119 -1.5393 -0.4445
H 3.8231 -1.6544 -0.8144
H 0.8852 -0.3986 2.0127
C 3.1447 0.5959 -3.2362
H 2.6658 -2.9092 -0.3134
H -2.2087 -1.1500 -0.1243
N 3.0100 1.9150 -3.2879
H -1.5256 2.1992 1.2008
F -0.4523 2.3836 -1.3929
S 1.8305 -1.7041 -2.1677
H -0.2056 0.7432 2.8535
H -3.4849 -0.1382 1.4569
H 2.3723 -1.2146 0.1282
C 2.7748 -1.8761 -0.6346
H -2.3088 1.3937 -0.1501
O -2.8284 0.8917 3.1307
C -1.1783 -2.0113 1.5729
H 3.9725 0.1148 -3.7285
H -2.0830 -2.5720 1.7757
H 1.5523 3.1051 -2.4939
C 1.3119 1.0516 -2.1002
C 0.0524 1.0866 -1.3051
Cl 0.1287 -3.2599 1.4839
C -1.2063 -1.1573 0.3008
H -0.7110 0.4310 -1.7294
N 1.8886 2.1641 -2.5900
C -3.0975 0.8455 1.7434
C -1.9182 1.2407 0.8588

### CSc1cn[nH]c1[C@H](F)O[C@]1(CCO)CO[C@@H](Cl)C1, C11H16ClFN2O3S

Vibrational wavenumbers, cm⁻¹: 16, 26, 36, 46, 54, 84, 103, 123, 139, 146, 156, 168, 178, 213, 236, 268, 277, 300, 306, 361, 396, 409, 431, 457, 473, 498, 527, 573, 585, 646, 678, 698, 712, 723, 762, 807, 846, 866, 887, 904, 937, 953, 962, 968, 981, 984, 999, 1003, 1010, 1097, 1100, 1109, 1118, 1129, 1148, 1173, 1181, 1205, 1227, 1235, 1263, 1295, 1308, 1320, 1329, 1346, 1355, 1357, 1363, 1383, 1388, 1398, 1408, 1422, 1464, 1472, 1474, 1482, 1493, 1506, 1514, 1515, 1609, 3031, 3044, 3051, 3061, 3081, 3103, 3123, 3123, 3148, 3153, 3160, 3163, 3171, 3256, 3675, 3847
Zero-point energy: 173.4 kcal/mol
Entropy at 298.15 K (vibrations below 60 cm^-1 counted as 60): 606.5 J/(mol K)
Rotational constants (GHz): 0.457, 0.196, 0.158

35
CSc1cn[nH]c1[C@H](F)O[C@]1(CCO)CO[C@@H](Cl)C1
C -0.8436 3.2345 0.1150
S -1.8727 -3.4362 -1.0374
C -2.1524 -2.4092 0.3488
H -1.0893 -5.1392 0.4820
C 2.9144 0.3310 -0.9454
O 1.8460 0.1696 -1.8085
H 1.2916 3.5077 0.0436
C 0.5707 2.7953 0.4519
H 1.3243 2.1621 -2.0361
F 0.9484 -1.5119 0.6338
H -1.6837 -0.0168 2.3637
H -0.6456 4.1276 -1.6079
C -3.1982 -2.4570 1.2977
H 3.3914 -0.6289 -0.7950
H -4.0200 -3.1511 1.3427
H -1.5579 2.5002 0.4790
H -0.1210 -0.8906 -0.9182
N -3.0890 -1.4893 2.2001
C -0.1416 -0.7686 0.1624
C 0.9355 1.4069 -0.0497
C -1.3882 -1.3268 0.7432
C 2.3780 1.0117 0.3170
O -1.0696 3.3308 -1.2850
H -1.0588 4.1850 0.6077
H 2.9682 1.8889 0.5656
H -0.3949 -5.2740 -1.1464
C -0.6572 -4.5849 -0.3464
H 0.6906 2.8038 1.5382
N -1.9776 -0.8234 1.8438
H 2.3803 0.3294 1.1611
H -0.0189 1.0059 -1.9980
C 0.9456 1.2523 -1.5677
H 0.2299 -4.0488 -0.0209
O -0.0300 0.5374 0.5803
Cl 4.1956 1.3765 -1.7150

### CSc1cn[nH]c1[C@H](F)O[C@@]1(CCO)CO[C@@H](Cl)C1, C11H16ClFN2O3S

Vibrational wavenumbers, cm⁻¹: 6, 25, 44, 57, 68, 92, 105, 126, 133, 147, 164, 170, 186, 218, 242, 252, 285, 304, 362, 395, 402, 415, 428, 448, 460, 490, 527, 575, 590, 650, 691, 693, 722, 730, 745, 780, 846, 863, 884, 915, 953, 967, 975, 980, 995, 1000, 1010, 1014, 1026, 1096, 1108, 1117, 1125, 1141, 1153, 1168, 1200, 1209, 1234, 1265, 1282, 1301, 1318, 1326, 1333, 1342, 1348, 1350, 1360, 1380, 1395, 1404, 1411, 1462, 1472, 1473, 1475, 1490, 1500, 1513, 1520, 1537, 1611, 3020, 3039, 3049, 3051, 3060, 3091, 3109, 3115, 3143, 3148, 3154, 3158, 3170, 3259, 3669, 3763
Zero-point energy: 173.8 kcal/mol
Entropy at 298.15 K (vibrations below 60 cm^-1 counted as 60): 600.8 J/(mol K)
Rotational constants (GHz): 0.541, 0.184, 0.176

35
CSc1cn[nH]c1[C@H](F)O[C@@]1(CCO)CO[C@@H](Cl)C1
H -0.8853 3.3219 0.4463
H -2.3479 -1.1944 1.3855
N 0.4995 3.7343 1.8835
H -3.7484 -0.6613 -0.3674
H 1.6235 -1.6423 1.1892
H -0.0814 -0.5041 1.8906
H -1.7971 -2.6036 0.4888
C -2.9651 -0.6618 -1.1195
H 4.3664 1.9063 0.3356
C -1.9184 -1.9951 -2.5931
H 4.7453 0.1707 0.3005
O 0.8240 -2.0269 0.8138
Cl -1.9948 -1.0879 -4.1665
H -1.8121 -3.0336 -2.8809
S 2.8968 0.5855 1.7119
O -1.1313 0.5939 -0.2624
H 0.8291 -0.0173 -0.3212
C 1.6905 1.8386 1.5274
C -1.5483 -0.7518 -0.5489
C -1.5479 -1.5714 0.7438
C 0.2103 0.8760 -0.3837
H -0.1872 -0.7354 -2.2671
C -0.7951 -1.4411 -1.7102
H 3.3803 0.7960 -0.6492
H -0.1602 -2.2426 -1.3457
H 2.1915 3.3973 3.0602
C 1.5591 3.0353 2.2680
C 0.6188 1.8589 0.6520
C 3.9453 0.9072 0.2726
F 0.4399 1.4371 -1.6397
O -3.1038 -1.8482 -1.8906
N -0.0491 3.0001 0.8995
C -0.2760 -1.5300 1.5664
H -0.4233 -2.1339 2.4651
H -3.0476 0.2233 -1.7544